## Effects of one substituent, computed (isolated molecules, 298.15 K, machine-learned potential, ±0.02 eV)

### Bond dissociation enthalpy

substituent: molecule, product, bond dissociation enthalpy (eV)
ethynyl: C#CCC(=O)NCS, C#C[CH2] + O=[C]NCS, 3.394
mercapto: O=C(CS)NCS, O=[C]NCS + [CH2]S, 3.600
carboxy: O=C(O)CC(=O)NCS, [CH2]C(=O)O + O=[C]NCS, 3.703
methoxycarbonyl: COC(=O)CC(=O)NCS, [CH2]C(=O)OC + O=[C]NCS, 3.727
methoxy: COCC(=O)NCS, [CH2]OC + O=[C]NCS, 3.748
chloro: O=C(CCl)NCS, O=[C]NCS + [CH2]Cl, 3.749
acetoxy: CC(=O)OCC(=O)NCS, [CH2]OC(C)=O + O=[C]NCS, 3.782
dihydroxyboryl: O=C(CB(O)O)NCS, O=[C]NCS + [CH2]B(O)O, 3.948

### Deprotonation enthalpy

substituent: molecule, product, deprotonation enthalpy (eV)
cyano: N#CCOC(=O)C(N)C#N, N#CCOC(=O)[C-](N)C#N, 14.287
nitro: N#CCOC(=O)C(N)[N+](=O)[O-], N#CCOC(=O)[C-](N)[N+](=O)[O-], 14.402
acetyl: CC(=O)C(N)C(=O)OCC#N, CC(=O)[C-](N)C(=O)OCC#N, 14.412
carboxy: N#CCOC(=O)C(N)C(=O)O, N#CCOC(=O)[C-](N)C(=O)O, 14.464
methoxycarbonyl: COC(=O)C(N)C(=O)OCC#N, COC(=O)[C-](N)C(=O)OCC#N, 14.763
benzyl: N#CCOC(=O)C(N)Cc1ccccc1, N#CCOC(=O)[C-](N)Cc1ccccc1, 15.399
ethyl: CCC(N)C(=O)OCC#N, CC[C-](N)C(=O)OCC#N, 15.564
methyl: CC(N)C(=O)OCC#N, C[C-](N)C(=O)OCC#N, 15.584